Enthalpies of homolysis (computed, gas phase, 298.15 K, some bonds left out, from a machine-learned potential, ±0.5 kcal/mol):

**CNC1C(Cl)SSC1C=O**

{"bond": "C-C", "radicals_formed": "CNC1[CH]SSC1Cl + [CH]=O (formyl radical)", "enthalpy_of_homolysis_kcal_per_mol": 73.5}
{"bond": "C-Cl", "radicals_formed": "CNC1[CH]SSC1C=O + [Cl] (chlorine atom)", "enthalpy_of_homolysis_kcal_per_mol": 73.5}
{"bond": "C-N", "radicals_formed": "C[NH] + O=CC1[CH]C(Cl)SS1", "enthalpy_of_homolysis_kcal_per_mol": 80.4}
{"bond": "C-H", "radicals_formed": "CNC1[C](C=O)SSC1Cl + [H] (hydrogen atom)", "enthalpy_of_homolysis_kcal_per_mol": 81.2}
{"bond": "C-N", "radicals_formed": "[CH3] (methyl radical) + [NH]C1C(Cl)SSC1C=O", "enthalpy_of_homolysis_kcal_per_mol": 84.1}
{"bond": "C-H", "radicals_formed": "CN[C]1C(Cl)SSC1C=O + [H] (hydrogen atom)", "enthalpy_of_homolysis_kcal_per_mol": 85.7}
{"bond": "C-H", "radicals_formed": "CNC1C(Cl)SSC1[C]=O + [H] (hydrogen atom)", "enthalpy_of_homolysis_kcal_per_mol": 91.8}
{"bond": "C-H", "radicals_formed": "CNC1[C](Cl)SSC1C=O + [H] (hydrogen atom)", "enthalpy_of_homolysis_kcal_per_mol": 92.5}
{"bond": "C-H", "radicals_formed": "[CH2]NC1C(Cl)SSC1C=O + [H] (hydrogen atom)", "enthalpy_of_homolysis_kcal_per_mol": 93.4}
{"bond": "N-H", "radicals_formed": "C[N]C1C(Cl)SSC1C=O + [H] (hydrogen atom)", "enthalpy_of_homolysis_kcal_per_mol": 97.5}

**OCCC1CCSCN1**

{"bond": "C-C", "radicals_formed": "[CH2]CO + [CH]1CCSCN1", "enthalpy_of_homolysis_kcal_per_mol": 88.3}
{"bond": "C-C", "radicals_formed": "[CH2]O + [CH2]C1CCSCN1", "enthalpy_of_homolysis_kcal_per_mol": 89.4}
{"bond": "C-H", "radicals_formed": "OCCC1CCS[CH]N1 + [H] (hydrogen atom)", "enthalpy_of_homolysis_kcal_per_mol": 92.1}
{"bond": "C-H", "radicals_formed": "O[CH]CC1CCSCN1 + [H] (hydrogen atom)", "enthalpy_of_homolysis_kcal_per_mol": 93.0}
{"bond": "C-H", "radicals_formed": "OCCC1C[CH]SCN1 + [H] (hydrogen atom)", "enthalpy_of_homolysis_kcal_per_mol": 93.5}
{"bond": "N-H", "radicals_formed": "OCCC1CCSC[N]1 + [H] (hydrogen atom)", "enthalpy_of_homolysis_kcal_per_mol": 95.9}
{"bond": "C-O", "radicals_formed": "[OH] (hydroxyl radical) + [CH2]CC1CCSCN1", "enthalpy_of_homolysis_kcal_per_mol": 96.6}
{"bond": "C-H", "radicals_formed": "OCCC1[CH]CSCN1 + [H] (hydrogen atom)", "enthalpy_of_homolysis_kcal_per_mol": 98.9}
{"bond": "C-H", "radicals_formed": "OC[CH]C1CCSCN1 + [H] (hydrogen atom)", "enthalpy_of_homolysis_kcal_per_mol": 100.4}
{"bond": "O-H", "radicals_formed": "[O]CCC1CCSCN1 + [H] (hydrogen atom)", "enthalpy_of_homolysis_kcal_per_mol": 107.2}

**O=C(O)c1cccs1 (2-carboxythiophene)**

{"bond": "C-O", "radicals_formed": "O=[C]c1cccs1 + [OH] (hydroxyl radical)", "enthalpy_of_homolysis_kcal_per_mol": 108.0}
{"bond": "O-H", "radicals_formed": "[O]C(=O)c1cccs1 + [H] (hydrogen atom)", "enthalpy_of_homolysis_kcal_per_mol": 110.3}
{"bond": "C-C", "radicals_formed": "O=[C]O + [c]1cccs1", "enthalpy_of_homolysis_kcal_per_mol": 111.5}
{"bond": "C-H", "radicals_formed": "O=C(O)c1c[c]cs1 + [H] (hydrogen atom)", "enthalpy_of_homolysis_kcal_per_mol": 115.9}
{"bond": "C-H", "radicals_formed": "O=C(O)c1[c]ccs1 + [H] (hydrogen atom)", "enthalpy_of_homolysis_kcal_per_mol": 116.7}
{"bond": "C-H", "radicals_formed": "O=C(O)c1cc[c]s1 + [H] (hydrogen atom)", "enthalpy_of_homolysis_kcal_per_mol": 117.5}

**CC(C)(C)COC(=O)NCC=O**

{"bond": "C-C", "radicals_formed": "[CH2]NC(=O)OCC(C)(C)C + [CH]=O (formyl radical)", "enthalpy_of_homolysis_kcal_per_mol": 77.7}
{"bond": "C-H", "radicals_formed": "CC(C)(C)COC(=O)N[CH]C=O + [H] (hydrogen atom)", "enthalpy_of_homolysis_kcal_per_mol": 79.1}
{"bond": "C-C", "radicals_formed": "C[C](C)C (tert-butyl radical) + [CH2]OC(=O)NCC=O", "enthalpy_of_homolysis_kcal_per_mol": 87.4}
{"bond": "C-C", "radicals_formed": "[CH3] (methyl radical) + C[C](C)COC(=O)NCC=O", "enthalpy_of_homolysis_kcal_per_mol": 87.7}
{"bond": "C-N", "radicals_formed": "CC(C)(C)COC([NH])=O + [CH2]C=O", "enthalpy_of_homolysis_kcal_per_mol": 89.2}
{"bond": "C-H", "radicals_formed": "CC(C)(C)COC(=O)NC[C]=O + [H] (hydrogen atom)", "enthalpy_of_homolysis_kcal_per_mol": 90.4}
{"bond": "C-O", "radicals_formed": "[CH2]C(C)(C)C + [O]C(=O)NCC=O", "enthalpy_of_homolysis_kcal_per_mol": 91.2}
{"bond": "C-H", "radicals_formed": "CC(C)(C)[CH]OC(=O)NCC=O + [H] (hydrogen atom)", "enthalpy_of_homolysis_kcal_per_mol": 98.7}
{"bond": "C-O", "radicals_formed": "CC(C)(C)C[O] + O=[C]NCC=O", "enthalpy_of_homolysis_kcal_per_mol": 99.1}
{"bond": "C-N", "radicals_formed": "CC(C)(C)CO[C]=O + [NH]CC=O", "enthalpy_of_homolysis_kcal_per_mol": 101.8}
{"bond": "C-H", "radicals_formed": "[CH2]C(C)(C)COC(=O)NCC=O + [H] (hydrogen atom)", "enthalpy_of_homolysis_kcal_per_mol": 102.7}
{"bond": "N-H", "radicals_formed": "CC(C)(C)COC(=O)[N]CC=O + [H] (hydrogen atom)", "enthalpy_of_homolysis_kcal_per_mol": 110.2}